Electron affinities of radicals (calculated, gas phase, 298.15 K, ±0.5 kcal/mol):

| radical | anion | electron affinity (kcal/mol) |
| --- | --- | --- |
| [C]#CCC=CC(=C)C=C | [C-]#CCC=CC(=C)C=C | 70.8 |
| [O]B(O)c1cccs1 | [O-]B(O)c1cccs1 | 79.1 |